# Calculated electron affinities of radicals (isolated molecules, 298.15 K, machine-learned potential, ±0.6 kcal/mol)

{"radical": "[NH]C1CCCCC1Sc1ccccc1", "anion": "[NH-]C1CCCCC1Sc1ccccc1", "electron_affinity_kcal_per_mol": 27.1}